Geometry, computed (gas phase, Å, at the energy minimum)

37
C14H17N3O2S
C 1.75 1.34 1.00
H -1.96 0.05 -2.33
H -2.05 -2.83 -1.25
C 0.48 -2.83 -1.38
C 0.24 -0.52 1.01
H 0.83 0.52 2.77
C -2.66 -0.92 -0.51
C 2.55 2.66 3.03
O 3.39 3.67 3.34
H -2.26 -0.14 0.15
N 3.33 2.99 -0.62
H -4.69 -0.61 0.17
H 0.68 -3.42 -0.47
C 0.92 0.44 1.70
C -2.89 -0.31 -1.89
C -3.97 -1.42 0.09
H -4.40 -2.20 -0.53
C 0.32 -0.66 -0.40
O 1.90 2.09 3.87
H -3.59 0.52 -1.83
C 3.29 3.16 0.72
S 1.16 0.07 -2.86
H 2.01 1.09 -3.00
C 1.12 0.22 -1.11
C 2.53 2.38 1.57
H 3.90 3.96 1.10
N -0.37 -1.67 -1.11
N 2.63 2.04 -1.17
H -0.02 -3.47 -2.10
C 1.86 1.22 -0.41
H -1.58 -2.54 0.42
H -3.82 -1.83 1.09
H -3.31 -1.06 -2.56
H 3.33 3.78 4.30
H -0.39 -1.21 1.56
C -1.66 -2.06 -0.57
H 1.43 -2.51 -1.80
SMILES: CC(C)CN(C)c1ccc2c(C(=O)O)cnnc2c1S

23
C10H9ClO3
Cl 1.95 0.92 -2.76
C -0.21 -0.83 1.51
H 0.49 3.72 -2.34
C -0.03 2.29 0.40
H -0.44 -1.92 3.33
H 2.21 2.54 -1.10
C -0.90 -3.15 1.64
C 0.81 1.17 -0.24
H -0.54 2.26 -2.40
O -0.37 3.19 -0.55
C -0.71 -2.07 -0.51
C 1.37 1.93 -1.43
O -0.04 0.16 -0.72
C -1.01 -3.19 0.25
C 0.20 2.81 -1.82
C -0.51 -1.97 2.25
H -0.77 -2.09 -1.59
O -0.37 2.39 1.54
H 1.56 0.78 0.44
H -1.32 -4.10 -0.24
H 0.05 0.09 2.00
H -1.13 -4.02 2.23
C -0.31 -0.90 0.12
SMILES: O=C1OC[C@H](Cl)[C@@H]1Oc1ccccc1

22
C6H10O5S
C -1.76 2.62 -1.84
H -0.97 -1.66 2.39
O -1.44 0.38 -1.02
S 0.79 -2.27 0.96
C 1.60 -0.70 1.31
O 0.90 -2.49 -0.45
H -1.66 3.43 -1.12
H -1.39 -2.93 1.21
H 1.61 -0.57 2.39
O 0.34 1.70 -1.35
C -0.98 1.44 -1.36
C 1.13 0.65 -0.83
O 1.33 -3.22 1.88
H 2.61 -0.86 0.94
C -0.90 -1.97 1.35
H 2.17 0.93 -1.01
H -2.80 2.35 -1.95
C 0.92 0.49 0.66
H 0.93 -0.30 -1.33
H -1.36 2.97 -2.79
H -1.30 -1.23 0.67
O 0.25 1.25 1.31
SMILES: CC(=O)OCC(=O)CS(C)(=O)=O

30
C13H15NS
C -0.35 -1.52 0.54
H 1.15 -4.31 -0.69
C 1.61 -2.11 1.84
C -1.49 -0.59 0.25
H -0.78 -2.83 -1.10
H -2.78 1.78 -0.25
H 3.13 2.52 0.01
C 1.84 -3.20 1.01
C 0.98 -3.46 -0.05
H -2.32 -1.16 -0.18
C -1.11 0.52 -0.75
C 1.30 1.43 -0.60
C -2.35 1.33 -1.14
C -0.11 -2.62 -0.28
S -0.30 2.49 1.09
C 2.08 2.35 0.16
H 2.27 -1.91 2.67
H -3.10 0.64 -1.54
C 1.34 2.99 1.11
H 2.69 -3.85 1.20
H 1.67 3.73 1.82
H -0.71 0.04 -1.65
H -1.45 3.04 -1.78
H -1.85 -0.13 1.17
H 1.69 0.81 -1.39
C -0.01 1.39 -0.22
C 0.52 -1.28 1.61
N -2.14 2.38 -2.12
H -1.77 1.99 -2.98
H 0.35 -0.42 2.25
SMILES: NC[C@H](Cc1ccccc1)c1cccs1

12
C3H4ClNO3
O -2.72 0.06 -1.37
H 1.49 -0.32 -0.89
C 0.73 0.18 -0.29
N -1.50 0.61 -1.00
O 0.20 -0.36 2.01
C -0.63 -0.26 -0.69
H 2.44 -0.06 2.38
O 2.33 0.08 1.43
C 1.02 -0.08 1.17
H -3.25 0.85 -1.55
Cl -0.92 -1.96 -0.73
H 0.82 1.25 -0.46
SMILES: O=C(O)C/C(Cl)=N/O

22
C5H11NO4S
N 1.81 -0.52 -0.31
C -1.44 2.86 -0.09
H -0.58 0.25 -0.97
H -1.41 -0.01 0.59
H 1.07 -1.50 -1.61
C 0.64 -0.69 0.56
C -0.47 0.26 0.12
H 2.61 -0.99 0.10
O 1.10 2.34 -0.04
H -2.38 2.49 0.31
H -1.41 2.78 -1.17
C -0.36 -2.53 -0.92
H 0.87 -0.48 1.61
S -0.12 1.93 0.61
C 0.16 -2.14 0.46
H 0.99 -2.80 0.70
H 2.05 0.47 -0.39
O -0.21 2.00 2.04
O 0.35 -2.08 -1.95
O -1.35 -3.20 -1.07
H -1.28 3.89 0.22
H -0.64 -2.33 1.18
SMILES: CS(=O)(=O)C[C@H](N)CC(=O)O